# Reaction energies, calculated (isolated molecules, 298.15 K, from a machine-learned potential, ±2 kJ/mol)

reaction	reaction enthalpy (kJ/mol)	Gibbs energy of reaction (kJ/mol)	log10 K
CCCSCC(N)=O + hydrogen peroxide (OO) ⇌ CCCS(=O)CC(N)=O + water (O)	-226	-218	38.1
CCCSCC(N)=O + methane (C) ⇌ propane (CCC) + CSCC(N)=O	15	7	-1.3
NC(=S)CC(F)(F)F + methane (C) ⇌ CCC(N)=S + fluoroform (FC(F)F)	29	20	-3.4
NC(=S)CC(F)(F)F + chlorine (ClCl) ⇌ NC(=S)C(Cl)C(F)(F)F + hydrogen chloride (Cl)	-98	-95	16.6